Isomers of C12H25N3O3S (computed, gas phase, 298.15 K, ±0.013 eV):

| isomer | relative enthalpy (eV) |
| --- | --- |
| CCO[C@]1(C)[C@H](NN)SC[C@@H](O)[C@@H]1N(CC)C(C)=O | 0.000 |
| CCO[C@]1(C)[C@@H](NN)SC[C@H](O)[C@H]1N(CC)C(C)=O | 0.009 |
| CCO[C@]1(C)[C@H](NN)SC[C@H](O)[C@@H]1N(CC)C(C)=O | 0.068 |
| CCO[C@]1(C)[C@H](N(CC)C(C)=O)[C@@H](O)CS[C@H]1NN | 0.117 |